# Bond lengths and angles (computed, gas phase, atoms numbered as in the SMILES, hydrogens last)

## O[C@@H]1C=C[C@H](c2ccco2)C=C1

| bond | length (Å) |
| --- | --- |
| O1-C2 | 1.431 |
| C2-C3 | 1.497 |
| C3=C4 | 1.333 |
| C4-C5 | 1.498 |
| C5-C6 | 1.496 |
| C6:C7 | 1.357 |
| C7:C8 | 1.434 |
| C8:C9 | 1.353 |
| C9:O10 | 1.362 |
| C5-C11 | 1.504 |
| C11=C12 | 1.332 |
| C12-C2 | 1.497 |
| O10:C6 | 1.363 |

| angle | value (degrees) |
| --- | --- |
| O1-C2-C3 | 110.5 |
| O1-C2-C12 | 110.6 |
| C3-C2-C12 | 112.6 |
| C2-C3-C4 | 123.9 |
| C3-C4-C5 | 123.6 |
| C4-C5-C6 | 110.6 |
| C4-C5-C11 | 112.6 |
| C6-C5-C11 | 110.5 |
| C5-C6-C7 | 133.8 |
| C5-C6-O10 | 116.0 |
| C7-C6-O10 | 110.2 |
| C6-C7-C8 | 106.3 |
| C7-C8-C9 | 106.1 |
| C8-C9-O10 | 110.6 |

## O[C@@H]1C=C[C@@H](c2ccco2)C=C1

| bond | length (Å) |
| --- | --- |
| O1-C2 | 1.431 |
| C2-C3 | 1.497 |
| C3=C4 | 1.333 |
| C4-C5 | 1.504 |
| C5-C6 | 1.496 |
| C6:C7 | 1.356 |
| C7:C8 | 1.434 |
| C8:C9 | 1.353 |
| C9:O10 | 1.362 |
| C5-C11 | 1.498 |
| C11=C12 | 1.333 |
| C12-C2 | 1.498 |
| O10:C6 | 1.363 |

| angle | value (degrees) |
| --- | --- |
| O1-C2-C3 | 110.8 |
| O1-C2-C12 | 110.6 |
| C3-C2-C12 | 112.6 |
| C2-C3-C4 | 123.8 |
| C3-C4-C5 | 123.5 |
| C4-C5-C6 | 110.7 |
| C4-C5-C11 | 112.6 |
| C6-C5-C11 | 110.6 |
| C5-C6-C7 | 133.7 |
| C5-C6-O10 | 116.1 |
| C7-C6-O10 | 110.2 |
| C6-C7-C8 | 106.3 |
| C7-C8-C9 | 106.1 |
| C8-C9-O10 | 110.6 |

## CP(C)c1cnccc1[Si](C)(C)C

| bond | length (Å) |
| --- | --- |
| C1-P2 | 1.838 |
| P2-C3 | 1.838 |
| P2-C4 | 1.838 |
| C4:C5 | 1.398 |
| C5:N6 | 1.333 |
| N6:C7 | 1.335 |
| C7:C8 | 1.388 |
| C8:C9 | 1.401 |
| C9-Si10 | 1.897 |
| Si10-C11 | 1.867 |
| Si10-C12 | 1.867 |
| Si10-C13 | 1.871 |
| C9:C4 | 1.408 |

| angle | value (degrees) |
| --- | --- |
| C1-P2-C3 | 99.6 |
| C1-P2-C4 | 100.5 |
| C3-P2-C4 | 100.9 |
| P2-C4-C5 | 120.7 |
| P2-C4-C9 | 120.8 |
| C5-C4-C9 | 118.4 |
| C4-C5-N6 | 125.1 |
| C5-N6-C7 | 116.2 |
| N6-C7-C8 | 123.5 |
| C7-C8-C9 | 120.6 |
| C8-C9-Si10 | 118.8 |
| C8-C9-C4 | 116.1 |
| Si10-C9-C4 | 125.1 |
| C9-Si10-C11 | 110.7 |

## COC/C=C/C=C\[N+](=O)[O-]

| bond | length (Å) |
| --- | --- |
| C1-O2 | 1.410 |
| O2-C3 | 1.401 |
| C3-C4 | 1.489 |
| C4=C5 | 1.341 |
| C5-C6 | 1.447 |
| C6=C7 | 1.340 |
| C7-N8 | 1.447 |
| N8=O9 | 1.227 |
| N8-O10 | 1.224 |

| angle | value (degrees) |
| --- | --- |
| C1-O2-C3 | 111.5 |
| O2-C3-C4 | 110.5 |
| C3-C4-C5 | 124.4 |
| C4-C5-C6 | 119.6 |
| C5-C6-C7 | 130.8 |
| C6-C7-N8 | 125.5 |
| C7-N8-O9 | 115.4 |
| C7-N8-O10 | 120.0 |
| O9-N8-O10 | 124.6 |

## O=C1CCCC[C@H]1c1ccccc1

| bond | length (Å) |
| --- | --- |
| O1=C2 | 1.210 |
| C2-C3 | 1.512 |
| C3-C4 | 1.532 |
| C4-C5 | 1.523 |
| C5-C6 | 1.523 |
| C6-C7 | 1.543 |
| C7-C8 | 1.503 |
| C8:C9 | 1.396 |
| C9:C10 | 1.389 |
| C10:C11 | 1.392 |
| C11:C12 | 1.389 |
| C12:C13 | 1.392 |
| C7-C2 | 1.526 |
| C13:C8 | 1.393 |

| angle | value (degrees) |
| --- | --- |
| O1-C2-C3 | 122.2 |
| O1-C2-C7 | 123.6 |
| C3-C2-C7 | 114.2 |
| C2-C3-C4 | 110.3 |
| C3-C4-C5 | 110.8 |
| C4-C5-C6 | 111.1 |
| C5-C6-C7 | 112.1 |
| C6-C7-C8 | 112.1 |
| C6-C7-C2 | 108.6 |
| C8-C7-C2 | 114.5 |
| C7-C8-C9 | 121.2 |
| C7-C8-C13 | 120.1 |
| C9-C8-C13 | 118.7 |
| C8-C9-C10 | 120.6 |

## CN[C@]1(S(=O)(=O)Nc2ccn[nH]2)C[C@H](NN)NCN1C(C)(C)C

| bond | length (Å) |
| --- | --- |
| C1-N2 | 1.464 |
| N2-C3 | 1.418 |
| C3-S4 | 2.032 |
| S4=O5 | 1.440 |
| S4=O6 | 1.443 |
| S4-N7 | 1.681 |
| N7-C8 | 1.393 |
| C8:C9 | 1.380 |
| C9:C10 | 1.409 |
| C10:N11 | 1.328 |
| N11:N12 | 1.351 |
| C3-C13 | 1.527 |
| C13-C14 | 1.512 |
| C14-N15 | 1.451 |
| N15-N16 | 1.432 |
| C14-N17 | 1.448 |
| N17-C18 | 1.439 |
| C18-N19 | 1.477 |
| N19-C20 | 1.501 |
| C20-C21 | 1.529 |
| C20-C22 | 1.536 |
| C20-C23 | 1.535 |
| N19-C3 | 1.420 |
| N12:C8 | 1.349 |

| angle | value (degrees) |
| --- | --- |
| C1-N2-C3 | 120.1 |
| N2-C3-S4 | 100.8 |
| N2-C3-C13 | 109.6 |
| N2-C3-N19 | 115.0 |
| S4-C3-C13 | 106.2 |
| S4-C3-N19 | 111.5 |
| C13-C3-N19 | 112.8 |
| C3-S4-O5 | 104.6 |
| C3-S4-O6 | 108.6 |
| C3-S4-N7 | 117.9 |
| O5-S4-O6 | 119.7 |
| O5-S4-N7 | 102.5 |
| O6-S4-N7 | 104.2 |
| S4-N7-C8 | 122.4 |